Bond lengths and angles (computed, isolated molecules, atoms numbered as in the SMILES, hydrogens last)

N[C@@H](CCl)Cc1ccccc1

bond: length (Å)
N1-C2: 1.455
C2-C3: 1.513
C3-Cl4: 1.790
C2-C5: 1.531
C5-C6: 1.504
C6:C7: 1.396
C7:C8: 1.389
C8:C9: 1.391
C9:C10: 1.390
C10:C11: 1.392
C11:C6: 1.394

angle: value (degrees)
N1-C2-C3: 109.2
N1-C2-C5: 109.4
C3-C2-C5: 108.9
C2-C3-Cl4: 111.3
C2-C5-C6: 111.8
C5-C6-C7: 120.2
C5-C6-C11: 121.1
C7-C6-C11: 118.6
C6-C7-C8: 120.8
C7-C8-C9: 120.0
C8-C9-C10: 119.6
C9-C10-C11: 120.2
C10-C11-C6: 120.7

N[C@@H](CCl)[N+](=O)[O-]

bond: length (Å)
N1-C2: 1.406
C2-C3: 1.513
C3-Cl4: 1.780
C2-N5: 1.553
N5=O6: 1.215
N5-O7: 1.220

angle: value (degrees)
N1-C2-C3: 112.9
N1-C2-N5: 113.9
C3-C2-N5: 107.0
C2-C3-Cl4: 110.9
C2-N5-O6: 118.1
C2-N5-O7: 115.9
O6-N5-O7: 126.0

N[C@@H](CCl)c1ccc(F)cc1

bond: length (Å)
N1-C2: 1.456
C2-C3: 1.520
C3-Cl4: 1.791
C2-C5: 1.512
C5:C6: 1.395
C6:C7: 1.390
C7:C8: 1.383
C8-F9: 1.343
C8:C10: 1.382
C10:C11: 1.391
C11:C5: 1.393

angle: value (degrees)
N1-C2-C3: 108.9
N1-C2-C5: 110.6
C3-C2-C5: 108.2
C2-C3-Cl4: 111.3
C2-C5-C6: 120.7
C2-C5-C11: 120.2
C6-C5-C11: 119.0
C5-C6-C7: 120.7
C6-C7-C8: 118.6
C7-C8-F9: 118.8
C7-C8-C10: 122.3
F9-C8-C10: 118.8
C8-C10-C11: 118.3
C10-C11-C5: 121.0

N[C@@H](CF)C1CCC1

bond: length (Å)
N1-C2: 1.459
C2-C3: 1.507
C3-F4: 1.393
C2-C5: 1.512
C5-C6: 1.546
C6-C7: 1.544
C7-C8: 1.545
C8-C5: 1.546

angle: value (degrees)
N1-C2-C3: 108.5
N1-C2-C5: 109.6
C3-C2-C5: 109.8
C2-C3-F4: 109.7
C2-C5-C6: 119.2
C2-C5-C8: 118.4
C6-C5-C8: 88.1
C5-C6-C7: 88.2
C6-C7-C8: 88.2
C7-C8-C5: 88.1

N[C@@H](CF)CBr

bond: length (Å)
N1-C2: 1.452
C2-C3: 1.515
C3-F4: 1.388
C2-C5: 1.522
C5-Br6: 1.950

angle: value (degrees)
N1-C2-C3: 107.3
N1-C2-C5: 115.9
C3-C2-C5: 112.2
C2-C3-F4: 109.7
C2-C5-Br6: 112.0

N[C@@H](CF)CC(=O)O

bond: length (Å)
N1-C2: 1.456
C2-C3: 1.509
C3-F4: 1.389
C2-C5: 1.519
C5-C6: 1.502
C6=O7: 1.204
C6-O8: 1.347

angle: value (degrees)
N1-C2-C3: 108.6
N1-C2-C5: 109.8
C3-C2-C5: 108.6
C2-C3-F4: 109.4
C2-C5-C6: 112.7
C5-C6-O7: 126.0
C5-C6-O8: 111.5
O7-C6-O8: 122.5